Vibrations (calculated, isolated molecules, harmonic):

CS[C@H]1CC[C@H]1OC(C)=O, C7H12O2S:

Frequencies (harmonic, cm-1): 55, 79, 87, 111, 140, 163, 189, 210, 235, 322, 348, 419, 504, 594, 627, 672, 725, 740, 858, 893, 922, 941, 947, 984, 990, 1001, 1034, 1068, 1074, 1109, 1139, 1213, 1244, 1251, 1272, 1276, 1288, 1298, 1357, 1380, 1413, 1476, 1476, 1480, 1488, 1498, 1498, 1795, 3045, 3066, 3066, 3079, 3080, 3129, 3137, 3138, 3143, 3150, 3152, 3181
Zero-point energy: 114.7 kcal/mol
Entropy at 298.15 K (vibrations below 60 cm^-1 counted as 60): 441.1 J/(mol K)
Rotational constants (GHz): 1.326, 1.108, 0.747

CS[C@H]1CC[C@@H]1OC(C)=O, C7H12O2S:

Frequencies (harmonic, cm-1): 41, 52, 55, 78, 135, 140, 155, 183, 247, 322, 357, 379, 491, 576, 611, 649, 738, 776, 806, 914, 926, 942, 967, 978, 993, 1023, 1049, 1072, 1102, 1118, 1136, 1207, 1244, 1250, 1253, 1267, 1282, 1314, 1360, 1396, 1417, 1476, 1481, 1487, 1488, 1490, 1507, 1800, 3045, 3064, 3066, 3077, 3079, 3098, 3133, 3140, 3145, 3148, 3157, 3182
Zero-point energy: 114.5 kcal/mol
Entropy at 298.15 K (vibrations below 60 cm^-1 counted as 60): 455.7 J/(mol K)
Rotational constants (GHz): 1.776, 0.705, 0.550

C[C@H](CBr)Oc1ccc(N)cc1, C9H12BrNO:

Frequencies (harmonic, cm-1): 34, 38, 89, 160, 167, 191, 232, 233, 272, 324, 359, 384, 417, 430, 473, 518, 562, 650, 663, 702, 722, 773, 814, 838, 848, 860, 912, 933, 960, 982, 1028, 1065, 1095, 1116, 1145, 1173, 1196, 1232, 1253, 1266, 1298, 1328, 1357, 1370, 1396, 1425, 1474, 1483, 1498, 1509, 1553, 1640, 1659, 1678, 3049, 3052, 3105, 3133, 3144, 3174, 3175, 3176, 3205, 3208, 3559, 3658
Zero-point energy: 123.5 kcal/mol
Entropy at 298.15 K (vibrations below 60 cm^-1 counted as 60): 461.6 J/(mol K)
Rotational constants (GHz): 1.463, 0.277, 0.241

CC[C@H]1N[C@](C)(/C=N\O)CC[C@H]1OC, C10H20N2O2:

Frequencies (harmonic, cm-1): 46, 59, 70, 99, 109, 164, 184, 186, 225, 242, 246, 264, 282, 291, 325, 338, 392, 420, 440, 454, 466, 507, 573, 622, 672, 680, 782, 812, 843, 857, 879, 896, 897, 921, 951, 975, 992, 1010, 1040, 1070, 1086, 1108, 1132, 1144, 1148, 1185, 1192, 1198, 1220, 1240, 1268, 1292, 1299, 1332, 1339, 1356, 1368, 1373, 1385, 1396, 1403, 1406, 1413, 1416, 1475, 1482, 1489, 1490, 1494, 1506, 1506, 1507, 1516, 1517, 1527, 1700, 2912, 2989, 2994, 3031, 3032, 3035, 3038, 3042, 3049, 3082, 3094, 3100, 3114, 3116, 3120, 3131, 3133, 3147, 3549, 3844
Zero-point energy: 189.8 kcal/mol
Entropy at 298.15 K (vibrations below 60 cm^-1 counted as 60): 511.5 J/(mol K)
Rotational constants (GHz): 0.994, 0.528, 0.412

CC[C@H]1N[C@@](C)(/C=N/O)CC[C@H]1OC, C10H20N2O2:

Frequencies (harmonic, cm-1): 36, 57, 77, 102, 106, 129, 168, 174, 201, 218, 237, 247, 273, 326, 341, 348, 369, 392, 412, 427, 431, 500, 514, 584, 660, 695, 744, 793, 835, 866, 901, 905, 951, 955, 968, 977, 986, 1002, 1038, 1046, 1068, 1103, 1122, 1149, 1168, 1184, 1187, 1196, 1214, 1232, 1254, 1281, 1293, 1315, 1324, 1357, 1362, 1374, 1382, 1394, 1403, 1412, 1414, 1441, 1475, 1484, 1485, 1492, 1498, 1503, 1506, 1512, 1517, 1518, 1522, 1705, 2975, 2998, 3011, 3033, 3034, 3037, 3040, 3045, 3057, 3080, 3080, 3089, 3108, 3110, 3119, 3132, 3133, 3135, 3511, 3844
Zero-point energy: 189.3 kcal/mol
Entropy at 298.15 K (vibrations below 60 cm^-1 counted as 60): 519.2 J/(mol K)
Rotational constants (GHz): 0.795, 0.484, 0.417

COCCC(=O)C[C@H](O)[N+](=O)[O-], C6H11NO5:

Frequencies (harmonic, cm-1): 43, 61, 66, 79, 115, 132, 181, 219, 225, 265, 326, 341, 367, 432, 481, 516, 587, 625, 679, 747, 761, 806, 865, 878, 946, 979, 1015, 1029, 1088, 1142, 1165, 1189, 1200, 1214, 1254, 1264, 1274, 1292, 1340, 1377, 1400, 1402, 1417, 1470, 1473, 1483, 1486, 1499, 1509, 1528, 1626, 1769, 3020, 3026, 3058, 3073, 3076, 3093, 3118, 3133, 3142, 3158, 3489
Zero-point energy: 115.8 kcal/mol
Entropy at 298.15 K (vibrations below 60 cm^-1 counted as 60): 468.5 J/(mol K)
Rotational constants (GHz): 1.273, 0.793, 0.665